Bond lengths and angles (computed, isolated molecules, atoms numbered as in the SMILES, hydrogens last):

C1CN[C@H]2[C@H](C1)CN[C@H]1CCCC[C@H]21

bond	length (Å)
C1-C2	1.520
C2-N3	1.460
N3-C4	1.459
C4-C5	1.526
C5-C6	1.523
C5-C7	1.523
C7-N8	1.458
N8-C9	1.459
C9-C10	1.520
C10-C11	1.524
C11-C12	1.524
C12-C13	1.525
C13-C14	1.528
C6-C1	1.524
C14-C9	1.536
C14-C4	1.525

angle	value (degrees)
C2-C1-C6	110.1
C1-C2-N3	109.8
C2-N3-C4	111.9
N3-C4-C5	108.7
N3-C4-C14	111.6
C5-C4-C14	110.7
C4-C5-C6	110.3
C4-C5-C7	110.1
C6-C5-C7	112.4
C5-C6-C1	110.6
C5-C7-N8	113.9
C7-N8-C9	111.9
N8-C9-C10	109.8
N8-C9-C14	113.7

C1CN[C@H]2[C@H](C1)CN[C@H]1CCCC[C@@H]21

bond	length (Å)
C1-C2	1.520
C2-N3	1.458
N3-C4	1.457
C4-C5	1.524
C5-C6	1.524
C5-C7	1.519
C7-N8	1.455
N8-C9	1.462
C9-C10	1.540
C10-C11	1.524
C11-C12	1.536
C12-C13	1.540
C13-C14	1.525
C6-C1	1.525
C14-C9	1.536
C14-C4	1.527

angle	value (degrees)
C2-C1-C6	110.2
C1-C2-N3	109.3
C2-N3-C4	111.7
N3-C4-C5	109.9
N3-C4-C14	111.3
C5-C4-C14	112.6
C4-C5-C6	109.9
C4-C5-C7	108.3
C6-C5-C7	112.4
C5-C6-C1	110.9
C5-C7-N8	109.1
C7-N8-C9	113.6
N8-C9-C10	108.3
N8-C9-C14	109.2

C1CN[C@H]2[C@H](C1)CN[C@@H]1CCCC[C@H]21

bond	length (Å)
C1-C2	1.520
C2-N3	1.459
N3-C4	1.460
C4-C5	1.523
C5-C6	1.524
C5-C7	1.533
C7-N8	1.472
N8-C9	1.463
C9-C10	1.525
C10-C11	1.523
C11-C12	1.524
C12-C13	1.522
C13-C14	1.531
C6-C1	1.525
C14-C9	1.540
C14-C4	1.541

angle	value (degrees)
C2-C1-C6	110.0
C1-C2-N3	109.1
C2-N3-C4	112.1
N3-C4-C5	109.3
N3-C4-C14	110.4
C5-C4-C14	112.2
C4-C5-C6	110.4
C4-C5-C7	110.1
C6-C5-C7	111.5
C5-C6-C1	111.0
C5-C7-N8	114.3
C7-N8-C9	111.3
N8-C9-C10	111.7
N8-C9-C14	111.4

C1CN[C@H]2[C@H]3C[C@H](OCc4nn[nH]n4)N[C@@H]3SCO[C@H]2C1

bond	length (Å)
C1-C2	1.526
C2-N3	1.463
N3-C4	1.459
C4-C5	1.519
C5-C6	1.529
C6-C7	1.519
C7-O8	1.439
O8-C9	1.410
C9-C10	1.495
C10:N11	1.356
N11:N12	1.308
N12:N13	1.316
N13:N14	1.321
C7-N15	1.430
N15-C16	1.447
C16-S17	1.832
S17-C18	1.835
C18-O19	1.399
O19-C20	1.434
C20-C21	1.522
C21-C1	1.527
C20-C4	1.540
C16-C5	1.538
N14:C10	1.327

angle	value (degrees)
C2-C1-C21	110.6
C1-C2-N3	113.6
C2-N3-C4	111.2
N3-C4-C5	112.5
N3-C4-C20	111.7
C5-C4-C20	112.0
C4-C5-C6	117.5
C4-C5-C16	115.3
C6-C5-C16	103.0
C5-C6-C7	100.8
C6-C7-O8	106.0
C6-C7-N15	102.3
O8-C7-N15	116.2
C7-O8-C9	114.5